Cube of single atoms of C and N, C17N2, calculated

Start (Å):
C (-0.06, 0.13, 0.00); C (1.37, -0.02, -0.11); C (2.80, 0.03, -0.03); C (3.08, 1.26, 0.02); C (3.03, 2.74, -0.06); C (1.91, 2.85, -0.10); C (0.52, 3.07, -0.04); C (-0.08, 2.04, -0.12); C (0.07, -0.05, 2.16); C (1.98, 0.07, 3.02); C (2.96, 0.38, 3.03); C (2.95, 1.88, 3.12); C (2.72, 2.96, 3.00); C (1.32, 2.92, 3.05); C (0.13, 2.92, 2.91); C (0.00, 1.46, 3.06); N (3.06, 0.07, 1.45); C (2.94, 2.98, 1.52); N (0.03, 2.94, 1.47)

Relaxed: C17N2
Energy released: 826 kcal/mol, ±2%


House of single atoms of H and O, H10O6

Start (Å):
H (-2.06, -0.08, 0.01); H (-1.03, 0.02, -0.02); H (-0.24, -0.01, 0.00); H (0.84, -0.05, 0.03); O (1.83, 0.04, -0.01); H (1.97, 0.63, 0.01); O (2.00, 1.47, 0.06); O (1.98, 2.43, -0.09); O (1.40, 3.07, -0.00); H (0.73, 3.83, 0.11); H (0.15, 4.55, -0.00); H (-0.59, 4.07, -0.08); O (-1.16, 3.33, 0.02); O (-1.90, 2.86, -0.04); H (-1.90, 1.71, 0.01); H (-1.95, 0.95, -0.09)

Relaxed: H2O2, H2O, O3 and 3 H2
Energy released: 6354 kJ/mol, ±2%

Relaxed positions (Å):
H -2.44 -0.20 -1.72
H -0.95 -0.93 0.75
H -1.51 -0.57 1.08
H 1.03 0.88 0.51
O 1.78 0.34 0.22
H 2.30 0.22 1.01
O 2.60 3.18 1.02
O 2.78 3.27 -0.23
O 1.80 3.73 -0.91
H -0.80 5.12 0.12
H -1.32 4.67 -0.15
H 0.08 3.08 0.45
O -0.32 2.26 0.78
O -1.47 2.18 -0.10
H -1.26 1.39 -0.62
H -2.26 0.20 -2.31

Heated to 2200 K, 1.5 ps at each temperature: H2O2, H2O (water), 3 H2 (hydrogen), O2 (oxygen) and O


House of single atoms of S, S16

Start (Å):
S (-4.48, -0.10, -0.06); S (-2.32, 0.01, -0.04); S (-0.21, -0.01, -0.03); S (1.97, 0.07, -0.01); S (4.05, 0.09, -0.02); S (4.49, 1.62, 0.03); S (4.57, 3.72, 0.08); S (4.55, 5.73, 0.06); S (3.21, 7.44, -0.02); S (1.62, 8.94, -0.02); S (0.23, 10.43, 0.06); S (-1.30, 9.19, -0.14); S (-2.77, 7.87, 0.01); S (-4.22, 6.33, -0.07); S (-4.59, 4.18, -0.03); S (-4.54, 2.17, -0.02)

Relaxed: S6, S4 and 2 S3
Energy released: 323 kcal/mol, ±2%

Heated to 2200 K, 1.5 ps at each temperature: S4, 2 S3 and 3 S2


Spring of single atoms of C and O, C12O13

Start (Å):
O (2.20, 0.04, 0.04); C (1.68, 1.25, 0.32); O (0.62, 1.97, 0.60); C (-0.76, 2.06, 0.89); O (-1.83, 1.12, 1.11); C (-2.03, -0.23, 1.47); O (-1.62, -1.48, 1.73); C (-0.35, -2.16, 2.03); O (0.90, -1.99, 2.29); C (1.83, -0.85, 2.56); O (2.25, 0.36, 2.90); C (1.42, 1.62, 3.14); O (0.26, 2.16, 3.61); C (-1.21, 1.90, 3.75); O (-2.03, 0.81, 4.05); C (-2.12, -0.56, 4.24); O (-1.27, -1.74, 4.60); C (-0.06, -2.20, 5.04); O (1.25, -1.69, 5.24); C (2.12, -0.62, 5.52); O (2.00, 0.75, 5.91); C (1.22, 1.75, 6.08); O (-0.15, 2.12, 6.38); C (-1.37, 1.55, 6.77); O (-2.27, 0.46, 7.02)

Relaxed: C2O, 2 CO2 (carbon dioxide) and 8 CO (carbon monoxide)
Energy released: 1062 kcal/mol, ±2%


Spring of single atoms of C, H, N and O, C7H6N6O6

Start (Å):
C 1.63 0.01 -0.03
N 1.32 0.97 0.27
O 0.46 1.43 0.46
H -0.50 1.43 0.64
C -1.34 0.90 0.71
N -1.47 0.01 1.08
O -1.28 -1.05 1.34
H -0.25 -1.77 1.46
C 0.67 -1.50 1.70
N 1.52 -0.77 2.02
O 1.68 0.31 2.16
H 1.16 1.19 2.54
C 0.15 1.60 2.59
N -0.84 1.49 2.84
O -1.50 0.62 3.02
H -1.49 -0.50 3.27
C -0.83 -1.28 3.52
N 0.03 -1.62 3.80
O 0.98 -1.37 4.00
H 1.63 -0.64 4.08
C 1.54 0.55 4.40
N 0.91 1.29 4.66
O 0.01 1.56 4.91
H -1.09 1.20 5.08
C -1.60 0.27 5.29

Relaxed: C3H2N2O2 and 4 CHNO
Energy released: 1505 kcal/mol, ±2%

Relaxed positions (Å):
C 0.47 0.05 -1.55
N -0.19 1.01 -1.43
O -0.85 2.13 -1.16
H -1.66 2.08 -1.67
C -0.60 0.80 2.07
N -1.11 -0.08 1.50
O -1.69 -1.00 0.97
H 1.58 -1.80 -0.15
C 1.80 -1.63 0.88
N 1.91 -1.16 1.94
O 2.03 -0.71 3.05
H 1.26 1.85 2.01
C 0.32 1.79 2.55
N 0.14 2.58 3.54
O -1.67 1.40 4.39
H -1.35 -2.44 2.54
C -0.74 -2.70 3.38
N 0.00 -2.83 4.26
O 0.77 -2.99 5.18
H 1.24 -1.05 5.71
C 1.05 -0.02 5.94
N 0.78 1.06 6.25
O 0.49 2.20 6.54
H -1.38 3.37 4.76
C -1.07 2.43 4.28


Wheel of single atoms of Be and O, Be10O17

Start (Å):
O (4.50, -0.06, 0.03); O (3.97, 1.48, -0.05); O (3.31, 2.85, 0.00); O (2.25, 3.85, 0.01); O (0.64, 4.34, 0.07); Be (-0.75, 4.41, 0.06); O (-2.27, 3.99, 0.01); O (-3.32, 2.78, -0.01); Be (-4.13, 1.60, 0.11); Be (-4.47, -0.02, -0.08); Be (-4.03, -1.51, 0.04); O (-3.38, -2.76, -0.05); Be (-2.17, -3.91, 0.06); O (-0.72, -4.25, -0.08); O (0.69, -4.28, 0.00); O (2.25, -3.91, 0.03); Be (3.41, -2.83, 0.00); Be (4.21, -1.57, -0.05); Be (-2.94, 0.01, -0.11); O (-1.49, 0.06, 0.02); O (-0.02, -0.09, -0.01); O (1.41, 0.00, 0.00); O (2.97, 0.07, 0.03); O (-0.03, -3.07, 0.05); Be (0.08, -1.52, 0.00); Be (-0.11, 1.38, 0.01); O (0.06, 3.06, -0.02)

Relaxed: Be10O15 and O2 (oxygen)
Energy released: 5093 kJ/mol, ±2%

Relaxed positions (Å):
O (6.20, -0.95, 0.99); O (5.72, 1.13, 1.21); O (1.80, 4.37, -0.42); O (1.96, 3.19, -0.57); O (-0.61, 2.57, 0.52); Be (-1.79, 1.66, -0.09); O (-3.42, 1.83, 0.01); O (-3.92, 0.62, -0.81); Be (-4.58, 0.95, 0.61); Be (-5.14, -0.89, 1.32); Be (-4.11, -2.34, 0.25); O (-3.02, -2.03, -0.67); Be (-1.68, -2.88, -0.77); O (-1.80, -4.35, -0.50); O (0.73, -2.58, -0.31); O (0.85, -1.53, 0.69); Be (2.01, -0.44, 0.17); Be (4.76, -0.15, 0.81); Be (-2.78, -0.51, -0.61); O (-1.53, 0.13, -0.14); O (1.02, 0.52, -0.54); O (3.42, -0.39, 0.48); O (6.75, 0.25, 1.28); O (-0.39, -2.02, -1.07); Be (-0.15, -0.54, -0.29); Be (0.46, 1.88, -0.45); O (-0.83, 2.59, -1.03)

Heated to 2200 K, 1.5 ps at each temperature: Be10O11 and 3 O2 (oxygen)